# Conformers, computed (gas phase, atoms numbered as in the SMILES, hydrogens last, ±0.4 kJ/mol)

## C=C(C)[C@@H]1C=CCC[C@H]1C(=C)C

conformer: shape | relative energy (kJ/mol)
1: C1-C2-C4-C5 -113°; C8-C9-C10-C11 -114° | 0.0
2: C1-C2-C4-C5 -122°; C8-C9-C10-C11 44° | 4.9
3: C1-C2-C4-C5 41°; C8-C9-C10-C11 47° | 8.1
4: C1-C2-C4-C5 25°; C8-C9-C10-C11 -98° | 11.7
5: C1-C2-C4-C5 -113°; C8-C9-C10-C11 -110° | 17.0

## C=C(C)[C@H]1C=CCC[C@H]1C(=C)C

1: C1-C2-C4-C5 112°; C8-C9-C10-C11 11° | 0.0
2: C1-C2-C4-C5 128°; C8-C9-C10-C11 -140° | 7.1
3: C1-C2-C4-C5 95°; C8-C9-C10-C11 141° | 14.5
4: C1-C2-C4-C5 132°; C8-C9-C10-C11 -124° | 16.9

## COC(=O)C[C@@](C)(CC#N)Sc1snnc1Cl

1: C1-O2-C3-O4 2°; O2-C3-C5-C6 109°; C3-C5-C6-C7 63°; C5-C6-C8-C9 -60°; C5-C6-S11-C12 -65° | 0.0
2: C1-O2-C3-O4 -1°; O2-C3-C5-C6 170°; C3-C5-C6-C7 -62°; C5-C6-C8-C9 175°; C5-C6-S11-C12 -66° | 0.9
3: C1-O2-C3-O4 -1°; O2-C3-C5-C6 -87°; C3-C5-C6-C7 64°; C5-C6-C8-C9 -61°; C5-C6-S11-C12 -59° | 0.9
4: C1-O2-C3-O4 0°; O2-C3-C5-C6 -169°; C3-C5-C6-C7 -177°; C5-C6-C8-C9 -54°; C5-C6-S11-C12 69° | 1.6
5: C1-O2-C3-O4 -1°; O2-C3-C5-C6 -178°; C3-C5-C6-C7 -67°; C5-C6-C8-C9 40°; C5-C6-S11-C12 -63° | 4.2

## COC(=O)c1onnc1[C@@](Cl)(CN)[Si](C)(C)C

1: C1-O2-C3-O4 2°; O2-C3-C5-O6 -45°; N8-C9-C10-Cl11 49°; C9-C10-C12-N13 -49°; C10-C12-N13-H23 -65° | 0.0
2: C1-O2-C3-O4 5°; O2-C3-C5-O6 -122°; N8-C9-C10-Cl11 -157°; C9-C10-C12-N13 -55°; C10-C12-N13-H23 65° | 4.3
3: C1-O2-C3-O4 0°; O2-C3-C5-O6 -34°; N8-C9-C10-Cl11 140°; C9-C10-C12-N13 177°; C10-C12-N13-H23 -176° | 6.7
4: C1-O2-C3-O4 5°; O2-C3-C5-O6 -121°; N8-C9-C10-Cl11 -162°; C9-C10-C12-N13 -56°; C10-C12-N13-H23 -73° | 9.9
5: C1-O2-C3-O4 -5°; O2-C3-C5-O6 145°; N8-C9-C10-Cl11 136°; C9-C10-C12-N13 52°; C10-C12-N13-H23 -66° | 11.7

## O=C[C@@H]1CCCC[C@@H]1Cc1ccccc1

1: O1-C2-C3-C4 120°; C7-C8-C9-C10 -179°; C8-C9-C10-C11 108°; C2 on C3 axial; C9 on C8 equatorial | 0.0
2: O1-C2-C3-C4 -2°; C7-C8-C9-C10 62°; C8-C9-C10-C11 71°; C2 on C3 equatorial; C9 on C8 axial | 3.8
3: O1-C2-C3-C4 119°; C7-C8-C9-C10 63°; C8-C9-C10-C11 -106°; C2 on C3 axial; C9 on C8 equatorial | 4.3
4: O1-C2-C3-C4 -3°; C7-C8-C9-C10 -180°; C8-C9-C10-C11 119°; C2 on C3 axial; C9 on C8 equatorial | 5.1
5: O1-C2-C3-C4 -10°; C7-C8-C9-C10 166°; C8-C9-C10-C11 -69°; C2 on C3 equatorial; C9 on C8 axial | 6.2

## O=C[C@@H]1CCCC[C@H]1Cc1ccccc1

1: O1-C2-C3-C4 109°; C7-C8-C9-C10 73°; C8-C9-C10-C11 96°; C2 on C3 equatorial; C9 on C8 equatorial | 0.0
2: O1-C2-C3-C4 -109°; C7-C8-C9-C10 -62°; C8-C9-C10-C11 -73°; C2 on C3 equatorial; C9 on C8 equatorial | 0.0
3: O1-C2-C3-C4 -98°; C7-C8-C9-C10 -163°; C8-C9-C10-C11 -109°; C2 on C3 equatorial; C9 on C8 equatorial | 2.4
4: O1-C2-C3-C4 30°; C7-C8-C9-C10 -60°; C8-C9-C10-C11 -73°; C2 on C3 equatorial; C9 on C8 equatorial | 4.9
5: O1-C2-C3-C4 24°; C7-C8-C9-C10 62°; C8-C9-C10-C11 95°; C2 on C3 equatorial; C9 on C8 equatorial | 7.8